# Dissociation curves (computed, isolated molecules, molecules kept rigid in the shapes that they have in contact, zero with the same shapes far apart, ±0.4 kJ/mol)

## Fc1cnc[nH]1 and bromomethane, CBr, H···Br

distance (Å): energy (kJ/mol)
2.17: -8
2.37: -17
2.57: -19
2.77: -18
2.97: -16
3.27: -12
3.57: -9
4.07: -6
4.57: -4
5.57: -2
6.57: -1
8.57: 0

## C#CN1CC1 and furan, c1ccoc1, N···C

2.91: -6
3.11: -15
3.31: -17
3.51: -16
3.71: -14
4.01: -11
4.31: -8
4.81: -5
5.31: -3
6.31: -1
7.31: -1
9.31: 0

## CP(C)/C=C/S and benzonitrile, N#Cc1ccccc1, P···C

3.31: -14
3.51: -24
3.71: -26
3.91: -25
4.11: -22
4.41: -17
4.71: -13
5.21: -8
5.71: -5
6.71: -2
7.71: -1
9.71: 0